Calculated tautomers (isolated molecules, 298.15 K, machine-learned potential, ±1.7 kJ/mol):

tautomer A	tautomer B	ΔH (A to B) (kJ/mol)	ΔG (A to B) (kJ/mol)	B at equilibrium (%)
CC(=O)C1=C(O)CN=N1	C=C(O)c1n[nH]cc1O	-13	-11	99
CC(O)=C1N=NCC1=O	C=C(O)c1n[nH]cc1O	-11	-10	98
CC(=O)C1N=NCC1=O	C=C(O)c1n[nH]cc1O	-49	-44	>99
C=C(O)c1[nH]ncc1O	C=C(O)c1n[nH]cc1O	-4	-3	78